# Calculated electron affinities of radicals (isolated molecules, 298.15 K, ±0.4 kcal/mol)

radical	anion	electron affinity (kcal/mol)
N#C[CH]NCS	N#C[CH-]NCS	29.9
N#CCNC[S]	N#CCNC[S-]	61.0